Bond dissociation enthalpy by substituent (calculated, isolated molecules, 298.15 K, ±2 kJ/mol)

| substituent | molecule | product | bond dissociation enthalpy (kJ/mol) |
| --- | --- | --- | --- |
| acetamido | CC(=O)Nc1cccc(OC(C)=O)c1 | CC(=O)Nc1cc[c]c(OC(C)=O)c1 + [H] | 478 |
| 4-methoxyphenyl | COc1ccc(-c2cccc(OC(C)=O)c2)cc1 | COc1ccc(-c2cc[c]c(OC(C)=O)c2)cc1 + [H] | 481 |
| chloromethyl | CC(=O)Oc1cccc(CCl)c1 | CC(=O)Oc1[c]ccc(CCl)c1 + [H] | 477 |
| ethynyl | C#Cc1cccc(OC(C)=O)c1 | C#Cc1cc[c]c(OC(C)=O)c1 + [H] | 477 |
| ethyl | CCc1cccc(OC(C)=O)c1 | CCc1cc[c]c(OC(C)=O)c1 + [H] | 478 |

| substituent | molecule | product | bond dissociation enthalpy (kJ/mol) |
| --- | --- | --- | --- |
| fluoro | N#CCCC(=S)OCF | N#CCCC(=S)O[CH]F + [H] | 423 |
| benzyl | N#CCCC(=S)OCCc1ccccc1 | N#CCCC(=S)O[CH]Cc1ccccc1 + [H] | 412 |
| amino | N#CCCC(=S)OCN | N#CCCC(=S)O[CH]N + [H] | 407 |
| propynyl | CC#CCOC(=S)CCC#N | CC#C[CH]OC(=S)CCC#N + [H] | 367 |
| dihydroxyboryl | N#CCCC(=S)OCB(O)O | N#CCCC(=S)O[CH]B(O)O + [H] | 389 |

| substituent | molecule | product | bond dissociation enthalpy (kJ/mol) |
| --- | --- | --- | --- |
| hydroxy | Oc1ccc2cc[nH]c2c1 | Oc1[c]c2[nH]ccc2cc1 + [H] | 480 |
| ethyl | CCc1ccc2cc[nH]c2c1 | CCc1[c]c2[nH]ccc2cc1 + [H] | 474 |
| ethynyl | C#Cc1ccc2cc[nH]c2c1 | C#Cc1[c]c2[nH]ccc2cc1 + [H] | 480 |
| tert-butyl | CC(C)(C)c1ccc2cc[nH]c2c1 | CC(C)(C)c1[c]c2[nH]ccc2cc1 + [H] | 469 |
| H | c1ccc2[nH]ccc2c1 (indole) | [c]1cccc2cc[nH]c12 + [H] | 474 |